Effects of one substituent, calculated (isolated molecules, 298.15 K, ±2 kJ/mol):

**Bond dissociation enthalpy**

{"substituent": "methyl", "molecule": "CN1CCC(N(C)C)CC1=O", "product": "CN1C[CH]C(N(C)C)CC1=O + [H]", "bond_dissociation_enthalpy_kj_per_mol": 417.0}
{"substituent": "methylthio", "molecule": "CSN1CCC(N(C)C)CC1=O", "product": "CSN1C[CH]C(N(C)C)CC1=O + [H]", "bond_dissociation_enthalpy_kj_per_mol": 417.8}
{"substituent": "cyclopropyl", "molecule": "CN(C)C1CCN(C2CC2)C(=O)C1", "product": "CN(C)C1[CH]CN(C2CC2)C(=O)C1 + [H]", "bond_dissociation_enthalpy_kj_per_mol": 417.8}
{"substituent": "benzyl", "molecule": "CN(C)C1CCN(Cc2ccccc2)C(=O)C1", "product": "CN(C)C1[CH]CN(Cc2ccccc2)C(=O)C1 + [H]", "bond_dissociation_enthalpy_kj_per_mol": 416.6}
{"substituent": "aminomethyl", "molecule": "CN(C)C1CCN(CN)C(=O)C1", "product": "CN(C)C1[CH]CN(CN)C(=O)C1 + [H]", "bond_dissociation_enthalpy_kj_per_mol": 417.7}

{"substituent": "cyclopropyl", "molecule": "NC(=O)C(NC1CC1)C(=O)O", "product": "NC(=O)[CH]NC1CC1 + O=[C]O", "bond_dissociation_enthalpy_kj_per_mol": 324.6}
{"substituent": "H", "molecule": "NC(=O)C(N)C(=O)O", "product": "N[CH]C(N)=O + O=[C]O", "bond_dissociation_enthalpy_kj_per_mol": 327.8}
{"substituent": "cyanomethyl", "molecule": "N#CCNC(C(N)=O)C(=O)O", "product": "N#CCN[CH]C(N)=O + O=[C]O", "bond_dissociation_enthalpy_kj_per_mol": 326.2}
{"substituent": "phenoxy", "molecule": "NC(=O)C(NOc1ccccc1)C(=O)O", "product": "NC(=O)[CH]NOc1ccccc1 + O=[C]O", "bond_dissociation_enthalpy_kj_per_mol": 358.3}
{"substituent": "2-thienyl", "molecule": "NC(=O)C(Nc1cccs1)C(=O)O", "product": "NC(=O)[CH]Nc1cccs1 + O=[C]O", "bond_dissociation_enthalpy_kj_per_mol": 314.6}

**Deprotonation enthalpy**

{"substituent": "chloro", "molecule": "NC(=O)CNC(=O)NCCl", "product": "NC(=O)[CH-]NC(=O)NCCl", "deprotonation_enthalpy_kj_per_mol": 1485.2}
{"substituent": "aminomethyl", "molecule": "NCCNC(=O)NCC(N)=O", "product": "NCCNC(=O)N[CH-]C(N)=O", "deprotonation_enthalpy_kj_per_mol": 1494.4}
{"substituent": "cyano", "molecule": "N#CCNC(=O)NCC(N)=O", "product": "N#CCNC(=O)N[CH-]C(N)=O", "deprotonation_enthalpy_kj_per_mol": 1467.5}
{"substituent": "acetyl", "molecule": "CC(=O)CNC(=O)NCC(N)=O", "product": "CC(=O)CNC(=O)N[CH-]C(N)=O", "deprotonation_enthalpy_kj_per_mol": 1511.7}
{"substituent": "H", "molecule": "CNC(=O)NCC(N)=O", "product": "CNC(=O)N[CH-]C(N)=O", "deprotonation_enthalpy_kj_per_mol": 1507.5}